**Conformers, calculated (gas phase, atoms numbered as in the SMILES, hydrogens last, ±0.004 eV)**

CS(=O)(=O)[C@]1(CCC(F)(F)F)CS[C@]2(/C=N/O)CCC[C@H]12:

conformer: shape, ΔE (eV)
- 1: C1-S2-C5-C6 163°; S2-C5-C6-C7 61°; C5-C6-C7-C8 165°; C6-C7-C8-F9 179°; S13-C14-C15-N16 109°, 0.000
- 2: C1-S2-C5-C6 -66°; S2-C5-C6-C7 -79°; C5-C6-C7-C8 175°; C6-C7-C8-F9 -63°; S13-C14-C15-N16 -123°, 0.020
- 3: C1-S2-C5-C6 -76°; S2-C5-C6-C7 -83°; C5-C6-C7-C8 175°; C6-C7-C8-F9 -62°; S13-C14-C15-N16 -7°, 0.048
- 4: C1-S2-C5-C6 -66°; S2-C5-C6-C7 -79°; C5-C6-C7-C8 174°; C6-C7-C8-F9 58°; S13-C14-C15-N16 3°, 0.060
- 5: C1-S2-C5-C6 -180°; S2-C5-C6-C7 -166°; C5-C6-C7-C8 -162°; C6-C7-C8-F9 -58°; S13-C14-C15-N16 112°, 0.114

CS(=O)(=O)[C@]1(CCC(F)(F)F)CS[C@]2(/C=N\O)CCC[C@@H]12:

- 1: C1-S2-C5-C6 164°; S2-C5-C6-C7 53°; C5-C6-C7-C8 162°; C6-C7-C8-F9 -63°; S13-C14-C15-N16 -68°, 0.000
- 2: C1-S2-C5-C6 -178°; S2-C5-C6-C7 -65°; C5-C6-C7-C8 -162°; C6-C7-C8-F9 -177°; S13-C14-C15-N16 -68°, 0.024
- 3: C1-S2-C5-C6 58°; S2-C5-C6-C7 63°; C5-C6-C7-C8 177°; C6-C7-C8-F9 59°; S13-C14-C15-N16 -62°, 0.030
- 4: C1-S2-C5-C6 -47°; S2-C5-C6-C7 -53°; C5-C6-C7-C8 -179°; C6-C7-C8-F9 -61°; S13-C14-C15-N16 -61°, 0.033

CS(=O)(=O)[C@]1(CCC(F)(F)F)CS[C@@]2(/C=N/O)CCC[C@@H]12:

- 1: C1-S2-C5-C6 173°; S2-C5-C6-C7 -81°; C5-C6-C7-C8 177°; C6-C7-C8-F9 178°; S13-C14-C15-N16 -109°, 0.000
- 2: C1-S2-C5-C6 -171°; S2-C5-C6-C7 -67°; C5-C6-C7-C8 -174°; C6-C7-C8-F9 -179°; S13-C14-C15-N16 -107°, 0.009
- 3: C1-S2-C5-C6 165°; S2-C5-C6-C7 59°; C5-C6-C7-C8 160°; C6-C7-C8-F9 57°; S13-C14-C15-N16 -132°, 0.062
- 4: C1-S2-C5-C6 -177°; S2-C5-C6-C7 -83°; C5-C6-C7-C8 176°; C6-C7-C8-F9 -62°; S13-C14-C15-N16 122°, 0.095
- 5: C1-S2-C5-C6 149°; S2-C5-C6-C7 60°; C5-C6-C7-C8 164°; C6-C7-C8-F9 -63°; S13-C14-C15-N16 101°, 0.110